Calculated positions (Å), displacements from the relaxed shape (Å), forces (eV/Å, ±0.009) and work on the way back, half of force times distance (eV), distorted molecules. Atoms in the order of the SMILES, hydrogens last

# CNC(=S)NC(F)F

atom x y z dx dy dz Fx Fy Fz work
C1 2.076 0.138 0.907 -0.005 0.043 0.111 0.285 0.245 -3.456 0.187
N2 0.809 0.068 0.056 -0.010 0.015 -0.032 0.132 -0.885 3.175 0.058
C3 -0.270 -0.643 0.689 -0.040 -0.007 0.143 0.952 6.215 -10.138 0.766
S4 -0.281 -1.498 1.877 -0.060 0.039 -0.058 0.664 -5.381 8.416 0.369
N5 -1.442 -0.599 -0.111 -0.061 -0.012 0.124 1.232 2.700 -1.742 0.162
C6 -1.695 0.438 -1.034 0.010 0.006 0.104 0.742 1.336 -1.641 0.078
F7 -1.696 1.831 -0.602 -0.075 0.155 -0.010 0.954 -2.791 -0.369 0.250
F8 -0.847 0.411 -2.284 -0.015 -0.042 -0.097 -0.824 0.175 3.147 0.150
H9 2.764 0.894 0.404 0.030 0.104 0.128 -1.035 -0.748 0.876 -0.002
H10 1.902 0.351 1.934 -0.023 -0.078 0.115 -0.395 0.340 0.609 -0.026
H11 2.591 -0.821 0.805 0.050 0.071 -0.022 -0.108 0.053 0.295 0.004
H12 0.801 0.558 -0.843 0.044 0.057 -0.034 -0.525 -0.522 0.750 0.039
H13 -2.236 -1.033 0.296 -0.082 0.032 0.102 -0.582 -0.199 0.180 -0.030
H14 -2.625 0.369 -1.503 0.085 0.079 0.019 -1.494 -0.539 -0.100 0.086

Sum of the work: 2.091 eV. Energy above the relaxed shape: 2.046 eV

# N[C@](O)(CCO)CCC(=O)O

atom x y z dx dy dz Fx Fy Fz work
N1 -1.953 -0.921 0.961 0.006 0.001 0.075 -1.163 -2.533 -5.157 0.198
C2 -0.539 -0.832 0.696 -0.008 -0.015 -0.044 -0.319 0.130 -0.166 -0.004
O3 0.048 -1.860 1.495 -0.043 -0.019 -0.021 1.658 0.590 -1.268 0.028
C4 -0.051 0.536 1.168 0.054 -0.029 -0.088 -6.501 -0.558 1.674 0.241
C5 1.244 0.553 1.623 -0.103 -0.093 -0.087 5.439 0.430 7.722 0.636
O6 2.234 -0.066 0.860 -0.026 -0.086 0.038 -1.259 2.470 -3.715 0.160
C7 -0.111 -1.094 -0.880 0.090 -0.014 -0.143 -4.284 4.958 3.234 0.459
C8 -0.844 -0.171 -1.859 -0.099 -0.121 -0.143 9.866 3.966 8.435 1.331
C9 0.298 1.004 -2.025 0.096 -0.067 0.009 -12.748 -3.340 -5.506 0.525
O10 1.301 1.227 -1.632 -0.028 0.015 -0.014 10.716 1.154 5.169 0.178
O11 -0.304 1.855 -2.854 0.041 -0.095 0.035 -4.341 -3.451 -0.516 -0.066
H12 -2.224 -0.818 1.883 -0.012 -0.037 0.027 -0.136 0.122 2.078 -0.027
H13 -2.413 -1.862 0.544 -0.165 -0.001 -0.097 1.625 2.868 1.486 0.208
H14 0.990 -1.753 1.224 -0.051 0.013 -0.140 -0.488 -0.651 0.787 0.047
H15 -0.738 0.791 2.108 -0.007 -0.024 -0.008 1.376 -0.417 -1.632 -0.007
H16 -0.319 1.349 0.534 -0.003 0.029 0.036 -0.062 0.355 -1.080 0.014
H17 1.397 0.094 2.799 -0.062 -0.033 0.139 -0.793 0.633 -3.200 0.208
H18 1.524 1.590 1.906 -0.095 -0.103 0.033 0.127 -0.157 -0.595 0.008
H19 1.979 0.533 0.017 -0.170 0.102 0.061 1.974 -2.512 1.545 0.249
H20 0.877 -1.153 -0.881 0.003 0.027 -0.027 4.075 -0.259 -0.540 -0.010
H21 -0.589 -1.914 -0.883 0.048 0.140 0.084 -2.497 -6.776 -0.890 0.572
H22 -1.075 -0.607 -2.621 -0.084 -0.097 0.053 -2.472 -4.299 -8.880 -0.077
H23 -1.553 0.328 -1.389 0.124 -0.057 -0.040 -3.633 1.931 1.873 0.318
H24 0.249 2.528 -2.907 -0.074 -0.100 0.147 3.839 5.348 -0.856 0.472

Sum of the work: 5.661 eV. Energy above the relaxed shape: 5.566 eV